Tautomeric equilibria, computed (isolated molecules, 298.15 K, machine-learned potential, ±0.7 kcal/mol)

tautomer A,tautomer B,ΔH (A to B) (kcal/mol),ΔG (A to B) (kcal/mol),B at equilibrium (%)
NCC(N)C(O)=NCS,NCC(N)C(=O)NCS,-14.5,-14.4,>99
NCC(N)=C(O)NCS,NCC(N)C(=O)NCS,-26.5,-26.1,>99
N=C(CN)C(O)NCS,NCC(N)C(=O)NCS,-22.4,-22.0,>99
N=CC(N)C(O)NCS,NCC(N)C(=O)NCS,-24.5,-24.8,>99
CS(=O)CC(O)=CC(O)c1ccccc1,CS(=O)CC(=O)CC(O)c1ccccc1,-8.8,-8.2,>99
CS(=O)C=C(O)CC(O)c1ccccc1,CS(=O)CC(=O)CC(O)c1ccccc1,-4.5,-4.7,>99
O=C1CC=CC=C1OCC1CCC2OC2CC1,Oc1ccccc1OCC1CCC2OC2CC1,-20.0,-19.4,>99
CC1(C(=N)O)OCCO1,CC1(C(N)=O)OCCO1,-11.5,-11.8,>99
CC(O)=NCNC(=O)C1=CC=CC(=S)C1,CC(=O)NCNC(=O)c1cccc(S)c1,-36.2,-37.6,>99
CC(O)=NCN=C(O)C1=CC=CC(=S)C1,CC(=O)NCNC(=O)c1cccc(S)c1,-48.8,-49.4,>99
C=C(O)NCNC(=O)C1=CC=CC(=S)C1,CC(=O)NCNC(=O)c1cccc(S)c1,-51.2,-52.2,>99
CC(=O)NCN=C(O)C1=CC=CC(=S)C1,CC(=O)NCNC(=O)c1cccc(S)c1,-33.3,-34.2,>99
CC(O)=NC1=CN=C2C=C(C(=O)O)CC=C12,CC(=O)Nc1c[nH]c2cc(C(=O)O)ccc12,-41.7,-42.1,>99
C=C(O)N=C1C=NC2=C1CCC(C(=O)O)=C2,CC(=O)Nc1c[nH]c2cc(C(=O)O)ccc12,-63.4,-64.0,>99
C=C(O)Nc1c[nH]c2cc(C(=O)O)ccc12,CC(=O)Nc1c[nH]c2cc(C(=O)O)ccc12,-25.5,-25.9,>99
C=C(O)N=C1C=NC2=CC(=C(O)O)CC=C21,CC(=O)Nc1c[nH]c2cc(C(=O)O)ccc12,-81.1,-81.3,>99
C=C(O)OOCS(C)(=O)=O,CC(=O)OOCS(C)(=O)=O,-26.6,-27.1,>99
C=C(O)C(C)N=[N+]=[N-],CC(=O)C(C)N=[N+]=[N-],-11.0,-11.9,>99
CC(O)=C(C)N=[N+]=[N-],CC(=O)C(C)N=[N+]=[N-],-4.9,-5.1,>99
COCC=CC(O)=CC#N,COCC=CC(=O)CC#N,-1.1,-1.7,95
C=C(O)Nc1cnccc1C1CC1,CC(=O)Nc1cnccc1C1CC1,-23.6,-24.1,>99
CC(O)=Nc1cnccc1C1CC1,CC(=O)Nc1cnccc1C1CC1,-9.2,-9.4,>99
COC(=O)C=C(O)C=CCCl,COC(=O)CC(=O)C=CCCl,4.5,3.6,<1
COC(=O)C(N=C(O)c1ccccc1)=C(N)O,COC(=O)C(NC(=O)c1ccccc1)C(N)=O,-19.5,-20.0,>99
COC(O)=C(N=C(O)c1ccccc1)C(N)=O,COC(=O)C(NC(=O)c1ccccc1)C(N)=O,-21.7,-22.2,>99
COC(=O)C(N=C(O)c1ccccc1)C(=N)O,COC(=O)C(NC(=O)c1ccccc1)C(N)=O,-23.2,-24.3,>99
COC(O)=C(NC(=O)c1ccccc1)C(N)=O,COC(=O)C(NC(=O)c1ccccc1)C(N)=O,-11.6,-12.5,>99